# Isomers, computed (gas phase, 298.15 K)

## C13H25NO2 (±1.1 kJ/mol)

isomer,ΔH relative to the lowest isomer listed (kJ/mol)
CC(C)[C@H]1C[C@@H](N(C)C2CCCC2)OCO1,0.0
CC(C)[C@H]1C[C@H](N(C)C2CCCC2)OCO1,9.1

## C5H7FOSi (±0.8 kJ/mol)

isomer,ΔH relative to the lowest isomer listed (kJ/mol)
C=C/C=C(\F)C(=O)[SiH3],0.0
C=C/C=C(/F)C(=O)[SiH3],6.2

## C3H5N3O3 (±0.8 kJ/mol)

isomer,ΔH relative to the lowest isomer listed (kJ/mol)
NCC(=O)/N=C\[N+](=O)[O-],0.0
NCC(=O)/N=C/[N+](=O)[O-],11.9

## C7H12N2O4 (±2 kJ/mol)

isomer,ΔH relative to the lowest isomer listed (kJ/mol)
CC(=O)COC(=O)NCNC(C)=O,0.0
COC(=O)[C@H](N)C(=O)NCC(C)=O,54.2
CO/C(CC(N)=O)=N/COC(C)=O,63.9
COC(=O)[C@H]1CN(C(N)=O)CCO1,75.3
NC[C@]1(C=O)NCOC[C@@H]1C(=O)O,124.6

## C13H16N2O2S (±3 kJ/mol)

isomer,ΔH relative to the lowest isomer listed (kJ/mol)
CC(=O)N[C@H](CCc1cocn1)c1ccc(C)s1,0.0
O=C(O[C@H]1CN[C@@H]2SCCC[C@H]12)c1ccccn1,5.3
O=S(=O)(c1cccc2cc[nH]c12)C1CCNCC1,12.2
O=C(c1cnccn1)[C@H]1CC[C@@H]2CSCC[C@H]2O1,54.7
CCc1nc(C#N)ccc1S(=O)(=O)C1CCCC1,70.9
O=C(Nc1ccc(/C=N/O)cc1)[C@H]1CCCCS1,91.4

## C17H28N4O2S (±1.4 kJ/mol)

isomer,ΔH relative to the lowest isomer listed (kJ/mol)
NS(=O)(=O)[C@H]1[C@H]2CCCC[C@H]2NCCC[C@@H]1NCc1ccccn1,0.0
NS(=O)(=O)[C@H]1[C@H]2CCCC[C@@H]2NCCC[C@H]1NCc1ccccn1,3.6
NS(=O)(=O)[C@H]1[C@@H]2CCCC[C@H]2NCCC[C@H]1NCc1ccccn1,15.4
NS(=O)(=O)[C@H]1[C@H]2CCCC[C@H]2NCCC[C@H]1NCc1ccccn1,38.0